Calculated enthalpies of isomers (isolated molecules, 298.15 K):

C5H4N2O3S (±0.2 kcal/mol):

isomer: relative enthalpy (kcal/mol)
- O=[N+]([O-])/C(=N\O)c1ccsc1: 0.0
- O=[N+]([O-])/C(=N/O)c1ccsc1: 0.6

C11H15F (±0.5 kcal/mol):

- Cc1ccc(C(C)(C)C)cc1F: 0.0
- CC(C)(C)Cc1cccc(F)c1: 0.7
- CC(C)CCc1cccc(F)c1: 3.5
- CC(C)c1cccc(CCF)c1: 3.9
- CCC(C)(C)c1ccccc1F: 4.3
- CC(C)(C)c1ccc(CF)cc1: 5.2
- CC[C@@](C)(CF)c1ccccc1: 6.0
- Cc1ccccc1C(C)(C)CF: 8.8

C6H9NS (±0.4 kcal/mol):

- CC(C)c1cscn1: 0.0
- CCCc1ccns1: 4.3
- CN(C)c1ccsc1: 17.2
- C=C(C)C[C@@H](S)C#N: 21.1
- N[C@H]1C=C[C@H](S)C=C1: 23.3
- S=C=NCC1CCC1: 27.2
- CC#CC(=S)CCN: 51.0
- CC#C[C@@H]1C[N@@]1SC: 77.2

C7H10F3NO4S (±0.3 kcal/mol):

- NS(=O)(=O)[C@@]1(C(F)(F)F)C[C@@H](CC=O)CO1: 0.0
- NS(=O)(=O)[C@@]1(C(F)(F)F)C[C@H](CC=O)CO1: 1.4